# Computed enthalpies of homolysis (gas phase, 298.15 K, some bonds left out, machine-learned potential, ±2 kJ/mol)

## COc1ccc(C=CB(O)O)cc1

bond	radicals formed	enthalpy of homolysis (kJ/mol)
C-O	[CH3] + [O]c1ccc(C=CB(O)O)cc1	260
C-O	C[O] + OB(O)C=Cc1cc[c]cc1	429
C-C	COc1cc[c]cc1 + [CH]=CB(O)O	486
C-B	[CH]=Cc1ccc(OC)cc1 + O[B]O	489
B-O	COc1ccc(C=C[B]O)cc1 + [OH]	618
C-H	[CH2]Oc1ccc(C=CB(O)O)cc1 + [H]	409
C-H	COc1[c]cc(C=CB(O)O)cc1 + [H]	472
C-H	COc1c[c]c(C=CB(O)O)cc1 + [H]	469
C-H	COc1ccc([C]=CB(O)O)cc1 + [H]	424
C-H	COc1ccc(C=[C]B(O)O)cc1 + [H]	440
O-H	COc1ccc(C=CB([O])O)cc1 + [H]	481

## C=CCCC(O)(O)C(F)F

bond	radicals formed	enthalpy of homolysis (kJ/mol)
C-C	[CH]=C + [CH2]CC(O)(O)C(F)F	422
C-C	[CH2]C=C + [CH2]C(O)(O)C(F)F	325
C-C	[CH2]CC=C + O[C](O)C(F)F	378
C-O	C=CCC[C](O)C(F)F + [OH]	415
C-C	C=CCC[C](O)O + F[CH]F	388
C-F	C=CCCC(O)(O)[CH]F + [F]	507
C-H	[CH]=CCCC(O)(O)C(F)F + [H]	467
C-H	C=[C]CCC(O)(O)C(F)F + [H]	451
C-H	C=C[CH]CC(O)(O)C(F)F + [H]	356
C-H	C=CC[CH]C(O)(O)C(F)F + [H]	424
O-H	C=CCCC([O])(O)C(F)F + [H]	461
C-H	C=CCCC(O)(O)[C](F)F + [H]	431

## C#CCC(=O)CS(C)(=O)=O

bond	radicals formed	enthalpy of homolysis (kJ/mol)
C-C	[C]#C + [CH2]C(=O)CS(C)(=O)=O	493
C-C	C#C[CH2] + CS(=O)(=O)C[C]=O	314
C-C	C#CC[C]=O + [CH2]S(C)(=O)=O	364
C-S	C#CCC([CH2])=O + C[S](=O)=O	271
C-S	C#CCC(=O)C[S](=O)=O + [CH3]	311
C-H	[C]#CCC(=O)CS(C)(=O)=O + [H]	560
C-H	C#C[CH]C(=O)CS(C)(=O)=O + [H]	353
C-H	C#CCC(=O)[CH]S(C)(=O)=O + [H]	420
C-H	C#CCC(=O)CS([CH2])(=O)=O + [H]	438

## Sc1ccc(-c2ccccc2)nn1

bond	radicals formed	enthalpy of homolysis (kJ/mol)
C-S	[SH] + [c]1ccc(-c2ccccc2)nn1	362
C-C	Sc1cc[c]nn1 + [c]1ccccc1	486
S-H	[S]c1ccc(-c2ccccc2)nn1 + [H]	360
C-H	Sc1[c]cc(-c2ccccc2)nn1 + [H]	466
C-H	Sc1c[c]c(-c2ccccc2)nn1 + [H]	461
C-H	Sc1ccc(-c2[c]cccc2)nn1 + [H]	466
C-H	Sc1ccc(-c2c[c]ccc2)nn1 + [H]	472
C-H	Sc1ccc(-c2cc[c]cc2)nn1 + [H]	472

## CC(C)(C)C1CCC(O)C1=O

bond	radicals formed	enthalpy of homolysis (kJ/mol)
C-C	[CH3] + C[C](C)C1CCC(O)C1=O	363
C-C	C[C](C)C + O=C1[CH]CCC1O	325
C-O	CC(C)(C)C1CC[CH]C1=O + [OH]	367
C-H	[CH2]C(C)(C)C1CCC(O)C1=O + [H]	428
C-H	CC(C)(C)[C]1CCC(O)C1=O + [H]	367
C-H	CC(C)(C)C1[CH]CC(O)C1=O + [H]	411
C-H	CC(C)(C)C1C[CH]C(O)C1=O + [H]	420
C-H	CC(C)(C)C1CC[C](O)C1=O + [H]	329
O-H	CC(C)(C)C1CCC([O])C1=O + [H]	437

## N#CCNc1ccccc1

bond	radicals formed	enthalpy of homolysis (kJ/mol)
C-C	[C]#N + [CH2]Nc1ccccc1	455
C-N	[CH2]C#N + [NH]c1ccccc1	265
C-N	N#CC[NH] + [c]1ccccc1	423
C-H	N#C[CH]Nc1ccccc1 + [H]	341
N-H	N#CC[N]c1ccccc1 + [H]	372
C-H	N#CCNc1[c]cccc1 + [H]	473
C-H	N#CCNc1c[c]ccc1 + [H]	471
C-H	N#CCNc1cc[c]cc1 + [H]	476

## c1ccc(CCCC2CS2)cc1

bond	radicals formed	enthalpy of homolysis (kJ/mol)
C-C	[c]1ccccc1 + [CH2]CCC1CS1	431
C-C	[CH2]c1ccccc1 + [CH2]CC1CS1	326
C-C	[CH2]CCc1ccccc1 + [CH]1CS1	389
C-H	[c]1ccc(CCCC2CS2)cc1 + [H]	472
C-H	[c]1cccc(CCCC2CS2)c1 + [H]	471
C-H	[c]1ccccc1CCCC1CS1 + [H]	470
C-H	[CH](CCC1CS1)c1ccccc1 + [H]	368
C-H	[CH](Cc1ccccc1)CC1CS1 + [H]	416
C-H	c1ccc(CCC[C]2CS2)cc1 + [H]	417
C-H	[CH]1SC1CCCc1ccccc1 + [H]	424

## CC(C)(C)C1CCCC(Br)C1

bond	radicals formed	enthalpy of homolysis (kJ/mol)
C-C	[CH3] + C[C](C)C1CCCC(Br)C1	358
C-C	C[C](C)C + BrC1C[CH]CCC1	349
C-Br	CC(C)(C)C1C[CH]CCC1 + [Br]	304
C-H	[CH2]C(C)(C)C1CCCC(Br)C1 + [H]	425
C-H	CC(C)(C)[C]1CCCC(Br)C1 + [H]	408
C-H	CC(C)(C)C1[CH]CCC(Br)C1 + [H]	413
C-H	CC(C)(C)C1C[CH]CC(Br)C1 + [H]	414
C-H	CC(C)(C)C1CCC[C](Br)C1 + [H]	408